Computed vibrations (isolated molecules, harmonic)

NC(=O)NC(N)=O, C2H5N3O2:

Harmonic vibrations (cm^-1): 78, 104, 261, 330, 357, 411, 436, 486, 553, 585, 669, 693, 774, 787, 944, 1068, 1107, 1149, 1322, 1401, 1528, 1608, 1641, 1779, 1804, 3543, 3601, 3640, 3725, 3734
Zero-point energy: 2.487 eV
Entropy at 298.15 K (vibrations below 60 cm^-1 counted as 60): 349.5 J/(mol K)
Rotational constants (GHz): 5.952, 1.893, 1.438

NC(=O)NC1CC1, C4H8N2O:

Harmonic vibrations (cm^-1): 100, 106, 185, 366, 381, 432, 502, 538, 565, 615, 778, 786, 846, 853, 936, 983, 1048, 1060, 1086, 1131, 1144, 1207, 1212, 1257, 1397, 1441, 1454, 1467, 1513, 1626, 1786, 3133, 3148, 3160, 3241, 3256, 3597, 3623, 3724
Zero-point energy: 3.452 eV
Entropy at 298.15 K (vibrations below 60 cm^-1 counted as 60): 346.8 J/(mol K)
Rotational constants (GHz): 6.654, 1.686, 1.433

NC(=O)N[C@H]1CO1, C3H6N2O2:

Harmonic vibrations (cm^-1): 53, 91, 190, 368, 385, 442, 512, 554, 584, 645, 779, 807, 902, 934, 1014, 1103, 1140, 1162, 1177, 1220, 1311, 1387, 1438, 1477, 1531, 1643, 1800, 3122, 3148, 3220, 3577, 3654, 3701
Zero-point energy: 2.794 eV
Entropy at 298.15 K (vibrations below 60 cm^-1 counted as 60): 349.2 J/(mol K)
Rotational constants (GHz): 7.164, 1.725, 1.466

NC(=O)NCO, C2H6N2O2:

Harmonic vibrations (cm^-1): 112, 138, 287, 398, 426, 495, 518, 546, 591, 698, 789, 894, 1062, 1082, 1109, 1146, 1278, 1359, 1413, 1449, 1506, 1536, 1635, 1772, 3082, 3150, 3594, 3616, 3714, 3791
Zero-point energy: 2.677 eV
Entropy at 298.15 K (vibrations below 60 cm^-1 counted as 60): 328.9 J/(mol K)
Rotational constants (GHz): 7.759, 2.517, 2.138